**Calculated bond strengths of OB(O)OCBr (gas phase, 298.15 K, from a machine-learned potential, ±1.8 kJ/mol)**

| bond | radicals formed | bond dissociation enthalpy (kJ/mol) |
| --- | --- | --- |
| B-O | [OH] (hydroxyl radical) + O[B]OCBr | 625 |
| B-O | O[B]O + [O]CBr | 561 |
| C-O | [O]B(O)O + [CH2]Br | 401 |
| C-Br | [CH2]OB(O)O + [Br] (bromine atom) | 286 |
| O-H | [O]B(O)OCBr + [H] (hydrogen atom) | 505 |
| C-H | OB(O)O[CH]Br + [H] (hydrogen atom) | 411 |